Conformers, calculated (isolated molecules, atoms numbered as in the SMILES, hydrogens last, from a machine-learned potential, ±0.4 kJ/mol)

**CC(C)CC(=O)OC(=O)CC(=O)O**

conformer,shape,energy above the lowest (kJ/mol)
1,C1-C2-C4-C5 169°; C2-C4-C5-O6 -13°; C4-C5-O7-C8 158°; C5-O7-C8-O9 160°; O7-C8-C10-C11 -46°,0.0
2,C1-C2-C4-C5 170°; C2-C4-C5-O6 -21°; C4-C5-O7-C8 -73°; C5-O7-C8-O9 -10°; O7-C8-C10-C11 -79°,3.0
3,C1-C2-C4-C5 -64°; C2-C4-C5-O6 2°; C4-C5-O7-C8 157°; C5-O7-C8-O9 159°; O7-C8-C10-C11 -44°,4.3
4,C1-C2-C4-C5 69°; C2-C4-C5-O6 -20°; C4-C5-O7-C8 45°; C5-O7-C8-O9 19°; O7-C8-C10-C11 77°,8.5
5,C1-C2-C4-C5 171°; C2-C4-C5-O6 100°; C4-C5-O7-C8 172°; C5-O7-C8-O9 173°; O7-C8-C10-C11 -61°,9.4

**CC(C)[C@H]1CCC(=O)O1**

conformer,shape,energy above the lowest (kJ/mol)
1,C1-C2-C4-C5 -176°,0.0
2,C1-C2-C4-C5 64°,3.2

**C[C@H](c1ccccc1)[C@]12CCOC[C@@H]1S2**

conformer,shape,energy above the lowest (kJ/mol)
1,C1-C2-C3-C4 -50°; C1-C2-C9-C10 -86°,0.0
2,C1-C2-C3-C4 -52°; C1-C2-C9-C10 -90°; C2 on C9 axial; S15 on C9 equatorial; S15 on C14 equatorial,3.7
3,C1-C2-C3-C4 111°; C1-C2-C9-C10 25°,6.8
4,C1-C2-C3-C4 -54°; C1-C2-C9-C10 35°,11.5
5,C1-C2-C3-C4 -47°; C1-C2-C9-C10 137°,20.1

**C[C@H](c1ccccc1)[C@@]12CCOC[C@H]1S2**

conformer,shape,energy above the lowest (kJ/mol)
1,C1-C2-C3-C4 -70°; C1-C2-C9-C10 -173°; C2 on C9 axial; S15 on C9 equatorial; S15 on C14 equatorial,0.0
2,C1-C2-C3-C4 127°; C1-C2-C9-C10 89°,12.5
3,C1-C2-C3-C4 -36°; C1-C2-C9-C10 -15°,29.1

**C[C@H](c1ccccc1)[C@@]12CCOC[C@@H]1S2**

conformer,shape,energy above the lowest (kJ/mol)
1,C1-C2-C3-C4 149°; C1-C2-C9-C10 62°,0.0
2,C1-C2-C3-C4 121°; C1-C2-C9-C10 -179°,1.1
3,C1-C2-C3-C4 156°; C1-C2-C9-C10 65°,1.1
4,C1-C2-C3-C4 -62°; C1-C2-C9-C10 -177°,7.1

**NC[C@]1(CC[C@]23CC[C@H]2CN3)CC[C@H]2Cc3ccccc3C[C@H]2C1**

conformer,shape,energy above the lowest (kJ/mol)
1,H25-N1-C2-C3 -167°; N1-C2-C3-C4 -55°; C2-C3-C4-C5 -58°; C3-C4-C5-C6 174°; C4-C5-C6-C7 55°; C2 on C3 axial; C4 on C3 equatorial; C15 on C14 axial; C22 on C23 equatorial,0.0
2,H25-N1-C2-C3 -171°; N1-C2-C3-C4 -56°; C2-C3-C4-C5 -51°; C3-C4-C5-C6 -174°; C4-C5-C6-C7 -73°,9.7
3,H25-N1-C2-C3 53°; N1-C2-C3-C4 -52°; C2-C3-C4-C5 -50°; C3-C4-C5-C6 180°; C4-C5-C6-C7 166°,11.8
4,H25-N1-C2-C3 58°; N1-C2-C3-C4 63°; C2-C3-C4-C5 64°; C3-C4-C5-C6 177°; C4-C5-C6-C7 167°,12.1
5,H25-N1-C2-C3 -170°; N1-C2-C3-C4 62°; C2-C3-C4-C5 64°; C3-C4-C5-C6 173°; C4-C5-C6-C7 -72°,13.5